## Deprotonation enthalpies, calculated (gas phase, 298.15 K, ±1.9 kJ/mol)

### CCCC=NCCO

{"ion_formed": "CCCC=NCC[O-]", "atom": "O", "deprotonation_enthalpy_kj_per_mol": 1552}

### OC1CCCCCNC1

{"ion_formed": "[O-]C1CCCCCNC1", "atom": "O", "deprotonation_enthalpy_kj_per_mol": 1558}
{"ion_formed": "OC1CCCCC[N-]C1", "atom": "N", "deprotonation_enthalpy_kj_per_mol": 1575}

### CC1NCCC2CCC21

{"ion_formed": "CC1[N-]CCC2CCC21", "atom": "N", "deprotonation_enthalpy_kj_per_mol": 1624}

### OCCSCC1CC1

{"ion_formed": "[O-]CCSCC1CC1", "atom": "O", "deprotonation_enthalpy_kj_per_mol": 1546}

### N=C(CS)c1cccs1

{"ion_formed": "N=C(C[S-])c1cccs1", "atom": "S", "deprotonation_enthalpy_kj_per_mol": 1417}

### N#CC(=O)CCl

{"ion_formed": "N#CC(=O)[CH-]Cl", "atom": "C", "deprotonation_enthalpy_kj_per_mol": 1386}

### C=CCC(CCl)=NO

{"ion_formed": "C=CCC(CCl)=N[O-]", "atom": "O", "deprotonation_enthalpy_kj_per_mol": 1464}

### C=CC(O)C(=O)OCO

{"ion_formed": "C=C[C-](O)C(=O)OCO", "atom": "C", "deprotonation_enthalpy_kj_per_mol": 1447}
{"ion_formed": "C=CC([O-])C(=O)OCO", "atom": "O", "deprotonation_enthalpy_kj_per_mol": 1516}

### CSCC(C)CCN

{"ion_formed": "CSCC(C)CC[NH-]", "atom": "N", "deprotonation_enthalpy_kj_per_mol": 1622}

### vinyl alcohol, C=CO

{"ion_formed": "C=C[O-]", "atom": "O", "deprotonation_enthalpy_kj_per_mol": 1494}